Computed enthalpies of homolysis of C1CNC2CSCC2C1 (gas phase, 298.15 K, from a machine-learned potential, ±0.5 kcal/mol)

| bond | radicals formed | enthalpy of homolysis (kcal/mol) |
| --- | --- | --- |
| C-H | C1CN[C]2CSCC2C1 + [H] | 91.2 |
| C-H | [CH]1SCC2CCCNC12 + [H] | 92.2 |
| C-H | [CH]1SCC2NCCCC12 + [H] | 92.4 |
| C-H | [CH]1CCC2CSCC2N1 + [H] | 92.4 |
| N-H | C1C[N]C2CSCC2C1 + [H] | 95.0 |
| C-H | C1CNC2CSC[C]2C1 + [H] | 97.8 |
| C-H | [CH]1CCNC2CSCC12 + [H] | 98.8 |
| C-H | [CH]1CNC2CSCC2C1 + [H] | 100.3 |